# Effects of one substituent (computed, isolated molecules, 298.15 K, ±3 kJ/mol)

## Bond dissociation enthalpy

substituent,molecule,product,bond dissociation enthalpy (kJ/mol)
vinyl,C=CCC(OC)(OC)N(C)C,[CH2]OC(CC=C)(OC)N(C)C + [H],402
nitro,COC(C[N+](=O)[O-])(OC)N(C)C,[CH2]OC(C[N+](=O)[O-])(OC)N(C)C + [H],409
H,COC(C)(OC)N(C)C,[CH2]OC(C)(OC)N(C)C + [H],406
trifluoromethoxy,COC(COC(F)(F)F)(OC)N(C)C,[CH2]OC(COC(F)(F)F)(OC)N(C)C + [H],406
trimethylsilyl,COC(C[Si](C)(C)C)(OC)N(C)C,[CH2]OC(C[Si](C)(C)C)(OC)N(C)C + [H],399
cyclobutyl,COC(CC1CCC1)(OC)N(C)C,[CH2]OC(CC1CCC1)(OC)N(C)C + [H],403

substituent,molecule,product,bond dissociation enthalpy (kJ/mol)
bromo,O=C(CCc1ccccc1)Nc1cccc(Br)c1,O=C([CH]Cc1ccccc1)Nc1cccc(Br)c1 + [H],398
methyl,Cc1cccc(NC(=O)CCc2ccccc2)c1,Cc1cccc(NC(=O)[CH]Cc2ccccc2)c1 + [H],399
hydroxy,O=C(CCc1ccccc1)Nc1cccc(O)c1,O=C([CH]Cc1ccccc1)Nc1cccc(O)c1 + [H],399
fluoro,O=C(CCc1ccccc1)Nc1cccc(F)c1,O=C([CH]Cc1ccccc1)Nc1cccc(F)c1 + [H],396
chloro,O=C(CCc1ccccc1)Nc1cccc(Cl)c1,O=C([CH]Cc1ccccc1)Nc1cccc(Cl)c1 + [H],398
mercapto,O=C(CCc1ccccc1)Nc1cccc(S)c1,O=C([CH]Cc1ccccc1)Nc1cccc(S)c1 + [H],400
H,O=C(CCc1ccccc1)Nc1ccccc1,O=C([CH]Cc1ccccc1)Nc1ccccc1 + [H],396
amino,Nc1cccc(NC(=O)CCc2ccccc2)c1,Nc1cccc(NC(=O)[CH]Cc2ccccc2)c1 + [H],395

## Hydrolysis of the C(=O)-N bond with O

substituent,molecule,product,reaction enthalpy (kJ/mol)
bromo,CCc1cccc(NC(=O)CBr)c1,CCc1cccc(N)c1 + O=C(O)CBr,26
cyclopropyl,CCc1cccc(NC(=O)CC2CC2)c1,CCc1cccc(N)c1 + O=C(O)CC1CC1,13
methyl,CCC(=O)Nc1cccc(CC)c1,CCC(=O)O + CCc1cccc(N)c1,6
carboxy,CCc1cccc(NC(=O)CC(=O)O)c1,CCc1cccc(N)c1 + O=C(O)CC(=O)O,23
ethyl,CCCC(=O)Nc1cccc(CC)c1,CCCC(=O)O + CCc1cccc(N)c1,8
methoxycarbonyl,CCc1cccc(NC(=O)CC(=O)OC)c1,CCc1cccc(N)c1 + COC(=O)CC(=O)O,23
fluoro,CCc1cccc(NC(=O)CF)c1,CCc1cccc(N)c1 + O=C(O)CF,28
trifluoromethyl,CCc1cccc(NC(=O)CC(F)(F)F)c1,CCc1cccc(N)c1 + O=C(O)CC(F)(F)F,15
hydroxymethyl,CCc1cccc(NC(=O)CCO)c1,CCc1cccc(N)c1 + O=C(O)CCO,10
formyl,CCc1cccc(NC(=O)CC=O)c1,CCc1cccc(N)c1 + O=CCC(=O)O,21
methylsulfonyl,CCc1cccc(NC(=O)CS(C)(=O)=O)c1,CCc1cccc(N)c1 + CS(=O)(=O)CC(=O)O,28
tert-butyl,CCc1cccc(NC(=O)CC(C)(C)C)c1,CC(C)(C)CC(=O)O + CCc1cccc(N)c1,10
chloro,CCc1cccc(NC(=O)CCl)c1,CCc1cccc(N)c1 + O=C(O)CCl,26
methylthio,CCc1cccc(NC(=O)CSC)c1,CCc1cccc(N)c1 + CSCC(=O)O,23
dimethylamino,CCc1cccc(NC(=O)CN(C)C)c1,CCc1cccc(N)c1 + CN(C)CC(=O)O,23
acetoxy,CCc1cccc(NC(=O)COC(C)=O)c1,CC(=O)OCC(=O)O + CCc1cccc(N)c1,16
amino,CCc1cccc(NC(=O)CN)c1,CCc1cccc(N)c1 + NCC(=O)O,18
cyano,CCc1cccc(NC(=O)CC#N)c1,CCc1cccc(N)c1 + N#CCC(=O)O,24
phenyl,CCc1cccc(NC(=O)Cc2ccccc2)c1,CCc1cccc(N)c1 + O=C(O)Cc1ccccc1,19
aminomethyl,CCc1cccc(NC(=O)CCN)c1,CCc1cccc(N)c1 + NCCC(=O)O,15
isopropyl,CCc1cccc(NC(=O)CC(C)C)c1,CC(C)CC(=O)O + CCc1cccc(N)c1,9
nitro,CCc1cccc(NC(=O)C[N+](=O)[O-])c1,CCc1cccc(N)c1 + O=C(O)C[N+](=O)[O-],25
vinyl,C=CCC(=O)Nc1cccc(CC)c1,C=CCC(=O)O + CCc1cccc(N)c1,14
H,CCc1cccc(NC(C)=O)c1,CC(=O)O + CCc1cccc(N)c1,7
hydroxy,CCc1cccc(NC(=O)CO)c1,CCc1cccc(N)c1 + O=C(O)CO,13
methoxy,CCc1cccc(NC(=O)COC)c1,CCc1cccc(N)c1 + COCC(=O)O,26
mercapto,CCc1cccc(NC(=O)CS)c1,CCc1cccc(N)c1 + O=C(O)CS,21
acetyl,CCc1cccc(NC(=O)CC(C)=O)c1,CC(=O)CC(=O)O + CCc1cccc(N)c1,22
ethynyl,C#CCC(=O)Nc1cccc(CC)c1,C#CCC(=O)O + CCc1cccc(N)c1,24